Enthalpies of isomers, computed (gas phase, 298.15 K)

C5H8O5 (±0.02 eV):

isomer,enthalpy above the lowest of these (eV)
COC(=O)[C@@H](O)C(=O)CO,1.265
CC(=O)OCOCC(=O)O,0.549
O=C(O)C[C@@H](O)C(=O)CO,0.606
COC(=O)[C@@H](O)OC(C)=O,0.528
COCOC(=O)CC(=O)O,0.701
O=C(O)C(CCO)C(=O)O,0.000
O=C[C@@H](O)C(=O)OCCO,1.418
COCC(C(=O)O)C(=O)O,0.420
CO[C@@H](O)C(=O)OCC=O,1.738
CC(=O)O[C@@H](O)C(=O)CO,0.902
COC(=O)COCC(=O)O,0.942
O=C(O)CC(=O)OCCO,0.311

C10H14O2 (±0.01 eV):

isomer,enthalpy above the lowest of these (eV)
C=C[C@@H](O/C=C\C(C)=O)C1CC1,0.063
C=C[C@@H](O/C=C/C(C)=O)C1CC1,0.000

C10H13FN4O2S (±0.012 eV):

isomer,enthalpy above the lowest of these (eV)
O/N=C/[C@@H]1C[C@H]([C@@H](O)c2cc(F)nnn2)CCS1,0.042
O/N=C/[C@@H]1C[C@H]([C@H](O)c2cc(F)nnn2)CCS1,0.026
O/N=C/[C@@H]1C[C@@H]([C@H](O)c2cc(F)nnn2)CCS1,0.000
O/N=C\[C@@H]1C[C@@H]([C@@H](O)c2cc(F)nnn2)CCS1,0.067

C10H11ClO3 (±0.01 eV):

isomer,enthalpy above the lowest of these (eV)
O=CC[C@@H](O)[C@@H](O)c1ccc(Cl)cc1,0.000
O=CC[C@@H](O)[C@H](O)c1ccc(Cl)cc1,0.020

C9H9N7OS (±0.03 eV):

isomer,enthalpy above the lowest of these (eV)
O=C(Nc1nnsn1)N[C@@H]1Cc2cncnc2C1,0.000
O=C(N[C@@H]1NCSc2cn[nH]c21)c1ncncn1,0.522

C16H25N3O4S (±0.04 eV):

isomer,enthalpy above the lowest of these (eV)
CN(C)[C@@H](O)[C@@]12CSCC[C@@H]1C[C@]2(C)OCOC(=O)c1ccn[nH]1,1.390
NS(=O)(=O)[C@@]1(Cc2cnc(OC3CCCCC3)nc2)CCCOC1,0.000
CCOc1c(SCOC)nc(N(C)C)c(NC(C)=O)c1CC(C)=O,0.538

C7H14N2O3 (±0.01 eV):

isomer,enthalpy above the lowest of these (eV)
CC(=O)N[C@@H]1C[C@@H]1OCCNO,0.026
CC(=O)N[C@@H]1C[C@H]1OCCNO,0.000

C10H10F2O2 (±0.01 eV):

isomer,enthalpy above the lowest of these (eV)
C=C(CO/C=C\C(F)F)c1ccco1,0.056
C=C(CO/C=C/C(F)F)c1ccco1,0.000